# Reaction enthalpies from bond strengths (computed, isolated molecules, 298.15 K, bond dissociation enthalpies in kJ/mol, from a machine-learned potential, ±2 kJ/mol)

C=NC(=O)CN + [H][H] -> CN + C=NC=O
Broken: C-C in C=NC(=O)CN 263.6, H-H in [H][H] 435.4
Formed: C-H in CN 387.8, C-H in C=NC=O 307.9
ΔH = 699.0 - 695.7 = 3.3 kJ/mol

C=CCOC=CCCl + O -> C=CO + COC=CCCl
Broken: C-C in C=CCOC=CCCl 413.6, O-H in O 496.4
Formed: C-O in C=CO 458.8, C-H in COC=CCCl 413.1
ΔH = 910.0 - 871.9 = 38.1 kJ/mol

CCCN(C)C(C)=O + S -> CCCN(C)C(=O)CS + [H][H]
Broken: C-H in CCCN(C)C(C)=O 413.7, S-H in S 380.5
Formed: C-S in CCCN(C)C(=O)CS 296.3, H-H in [H][H] 435.4
ΔH = 794.2 - 731.7 = 62.5 kJ/mol